Electron affinities of radicals, computed (gas phase, 298.15 K, ±0.6 kcal/mol)

radical                      anion                         electron affinity (kcal/mol)
[C]#Cc1cc(C#N)nc(OC)c1       [C-]#Cc1cc(C#N)nc(OC)c1       91.8
FC(F)(F)c1ccc(C=CC[S])cc1    FC(F)(F)c1ccc(C=CC[S-])cc1    58.5
C=CC1C[N]C(CC)C1             C=CC1C[N-]C(CC)C1             23.1
[CH2]C(=O)NCN(C)C(=O)CC1CC1  [CH2-]C(=O)NCN(C)C(=O)CC1CC1  42.2
CC(=O)[N]CN(C)C(=O)CC1CC1    CC(=O)[N-]CN(C)C(=O)CC1CC1    73.6
CC(=O)NCN(C)C(=O)[CH]C1CC1   CC(=O)NCN(C)C(=O)[CH-]C1CC1   40.2
[O]C(O)CF                    [O-]C(O)CF                    63.0